**Enthalpies of isomers, calculated (isolated molecules, 298.15 K)**

**C19H29NO2SSi (±0.04 eV)**

isomer,relative enthalpy (eV)
COC(=O)[C@]12[C@H](CCCS[C@@H]1Nc1ccccc1)C[C@H]2[Si](C)(C)C,1.296
C[C@H]1C[C@H](C[Si](C)(C)C)S[C@H](C(=O)c2ccccc2)C[C@H]1C(N)=O,0.000

**C9H10O3 (±0.01 eV)**

isomer,relative enthalpy (eV)
CC#C[C@H]1COC(=O)[C@H]1[C@@H]1CO1,0.059
CC#C[C@H]1COC(=O)[C@@H]1[C@@H]1CO1,0.025
CC#C[C@H]1COC(=O)[C@H]1[C@H]1CO1,0.022
CC#C[C@H]1COC(=O)[C@@H]1[C@H]1CO1,0.000

**C12H12N2O4 (±0.012 eV)**

isomer,relative enthalpy (eV)
NC(=O)[C@H]1CC[C@H](c2ccc([N+](=O)[O-])cc2)C1=O,0.017
NC(=O)[C@H]1CC[C@@H](c2ccc([N+](=O)[O-])cc2)C1=O,0.000

**C7H9NO2 (±0.02 eV)**

isomer,relative enthalpy (eV)
C=Cc1cc(COC)no1,2.107
C#CN1C[C@H](OC)CC1=O,1.848
CC(=O)/C=C/C=N/[C@H]1CO1,1.806
C#C/C=C/C(=O)OCCN,1.738
C#C/C(O)=C/C(=O)CCN,1.622
C#CN1CC[C@H](C(=O)O)C1,1.296
C=C/C=C(/C=O)C(=O)CN,1.074
CC(=O)[C@H](O)/C=C/CC#N,0.459
C=C(C=O)/C=C\NC(C)=O,0.190
C=C[C@H](CC#N)OC(C)=O,0.104
CC(C)c1nc(C=O)co1,0.057
CC(=O)O/C=C(/C)CC#N,0.000

**C11H21N (±0.02 eV)**

isomer,relative enthalpy (eV)
C[C@H]1CC[C@@H]2CCC[C@H]2CCN1,0.260
CC(C)(C)[C@H]1CN[C@@H]2CCC[C@@H]21,0.000

**C18H20N2O (±0.04 eV)**

isomer,relative enthalpy (eV)
C#C[C@H]1CCO[C@@H]([C@H](C)c2cc3c[nH]nc3cc2C=C)C1,2.712
C[C@H]1OCCC[C@@H]1/C=N/[C@@H]1Cc2ccc3cnccc3c21,1.309
C[C@H](CC=O)c1ccncc1/C=C/CNc1ccccc1,0.781
N#Cc1nc2ccc3c(c2cc1CCO)CCCCCC3,0.000

**C11H13N3O2 (±0.03 eV)**

isomer,relative enthalpy (eV)
NC(=O)/C(=C/c1cccnn1)[C@H]1CCCO1,1.716
CCOc1cc(O)c2ccnc(NN)c2c1,1.181
COC(=O)c1c(C(C)C)[nH]c2nccnc12,0.000

**C13H25F2N3OS (±0.013 eV)**

isomer,relative enthalpy (eV)
CN(/C=N\O)[C@H]1[C@H](C(F)F)[C@H](CN)SC[C@@H]1C(C)(C)C,0.045
CN(/C=N/O)[C@H]1[C@@H](C(F)F)[C@H](CN)SC[C@@H]1C(C)(C)C,0.000